Computed enthalpies of homolysis (gas phase, 298.15 K, some bonds left out, ±0.02 eV)

NC(=O)c1ccc2cc(S)oc2c1:

bond: radicals formed; enthalpy of homolysis (eV)
- S-H: NC(=O)c1ccc2cc([S])oc2c1 + hydrogen atom, [H]; 3.209
- C-S: NC(=O)c1ccc2c[c]oc2c1 + sulfanyl radical, [SH]; 4.102
- C-N: amino radical, [NH2] + O=[C]c1ccc2cc(S)oc2c1; 4.240
- C-C: N[C]=O + Sc1cc2cc[c]cc2o1; 4.382
- N-H: [NH]C(=O)c1ccc2cc(S)oc2c1 + hydrogen atom, [H]; 4.780
- C-H: NC(=O)c1[c]cc2cc(S)oc2c1 + hydrogen atom, [H]; 4.829
- C-H: NC(=O)c1[c]c2oc(S)cc2cc1 + hydrogen atom, [H]; 4.922
- C-H: NC(=O)c1c[c]c2cc(S)oc2c1 + hydrogen atom, [H]; 4.934
- C-H: NC(=O)c1ccc2[c]c(S)oc2c1 + hydrogen atom, [H]; 5.238

CC(CN)OS(C)(=O)=O:

- C-S: CC(CN)O[S](=O)=O + methyl radical, [CH3]; 3.332
- O-S: CC([O])CN + C[S](=O)=O; 3.574
- C-C: C[CH]OS(C)(=O)=O + [CH2]N; 3.620
- C-N: [CH2]C(C)OS(C)(=O)=O + amino radical, [NH2]; 3.819
- C-H: CC([CH]N)OS(C)(=O)=O + hydrogen atom, [H]; 3.867
- C-O: C[CH]CN + CS([O])(=O)=O; 3.959
- C-C: methyl radical, [CH3] + CS(=O)(=O)O[CH]CN; 4.009
- C-H: C[C](CN)OS(C)(=O)=O + hydrogen atom, [H]; 4.320
- N-H: CC(C[NH])OS(C)(=O)=O + hydrogen atom, [H]; 4.376
- C-H: [CH2]C(CN)OS(C)(=O)=O + hydrogen atom, [H]; 4.475
- C-H: [CH2]S(=O)(=O)OC(C)CN + hydrogen atom, [H]; 4.499

C=C(C=Cc1ccncc1)C(=O)O:

- C-C: C=[C]C=Cc1ccncc1 + O=[C]O; 3.811
- C-H: C=C([C]=Cc1ccncc1)C(=O)O + hydrogen atom, [H]; 4.414
- C-H: C=C(C=[C]c1ccncc1)C(=O)O + hydrogen atom, [H]; 4.566
- C-H: C=C(C=Cc1c[c]ncc1)C(=O)O + hydrogen atom, [H]; 4.658
- C-O: C=C([C]=O)C=Cc1ccncc1 + hydroxyl radical, [OH]; 4.671
- O-H: C=C(C=Cc1ccncc1)C([O])=O + hydrogen atom, [H]; 4.738
- C-H: [CH]=C(C=Cc1ccncc1)C(=O)O + hydrogen atom, [H]; 4.877
- C-H: C=C(C=Cc1[c]cncc1)C(=O)O + hydrogen atom, [H]; 4.931
- C-C: C=[C]C(=O)O + [CH]=Cc1ccncc1; 5.039
- C-C: [CH]=CC(=C)C(=O)O + [c]1ccncc1; 5.069

CC(=O)C1CC(c2ccccc2)CO1:

- C-C: acetyl radical, C[C]=O + [CH]1CC(c2ccccc2)CO1; 3.395
- C-H: CC(=O)[C]1CC(c2ccccc2)CO1 + hydrogen atom, [H]; 3.480
- C-C: methyl radical, [CH3] + O=[C]C1CC(c2ccccc2)CO1; 3.700
- C-H: CC(=O)C1C[C](c2ccccc2)CO1 + hydrogen atom, [H]; 3.707
- C-H: CC(=O)C1CC(c2ccccc2)[CH]O1 + hydrogen atom, [H]; 4.081
- C-H: [CH2]C(=O)C1CC(c2ccccc2)CO1 + hydrogen atom, [H]; 4.158
- C-H: CC(=O)C1[CH]C(c2ccccc2)CO1 + hydrogen atom, [H]; 4.264
- C-C: CC(=O)C1C[CH]CO1 + phenyl radical, [c]1ccccc1; 4.381
- C-H: CC(=O)C1CC(c2[c]cccc2)CO1 + hydrogen atom, [H]; 4.851
- C-H: CC(=O)C1CC(c2c[c]ccc2)CO1 + hydrogen atom, [H]; 4.882
- C-H: CC(=O)C1CC(c2cc[c]cc2)CO1 + hydrogen atom, [H]; 4.901

COCc1ccnc(CN)n1:

- C-O: methoxy radical, C[O] + [CH2]c1ccnc(CN)n1; 3.267
- C-N: [CH2]c1nccc(COC)n1 + amino radical, [NH2]; 3.312
- C-H: COCc1ccnc([CH]N)n1 + hydrogen atom, [H]; 3.328
- C-H: CO[CH]c1ccnc(CN)n1 + hydrogen atom, [H]; 3.618
- C-O: methyl radical, [CH3] + NCc1nccc(C[O])n1; 3.640
- C-C: COCc1ccn[c]n1 + [CH2]N; 4.105
- C-C: [CH2]OC + NCc1n[c]ccn1; 4.153
- C-H: [CH2]OCc1ccnc(CN)n1 + hydrogen atom, [H]; 4.200
- N-H: COCc1ccnc(C[NH])n1 + hydrogen atom, [H]; 4.331
- C-H: COCc1c[c]nc(CN)n1 + hydrogen atom, [H]; 4.618
- C-H: COCc1[c]cnc(CN)n1 + hydrogen atom, [H]; 5.028

O=CCOC(=O)C(O)F:

- C-C: formyl radical, [CH]=O + [CH2]OC(=O)C(O)F; 3.519
- C-H: O=[C]COC(=O)C(O)F + hydrogen atom, [H]; 3.901
- C-H: O=C[CH]OC(=O)C(O)F + hydrogen atom, [H]; 3.948
- C-H: O=CCOC(=O)[C](O)F + hydrogen atom, [H]; 3.963
- C-C: O=[C]OCC=O + O[CH]F; 3.973
- C-O: O=CCOC(=O)[CH]F + hydroxyl radical, [OH]; 4.239
- C-O: [O]CC=O + O=[C]C(O)F; 4.398
- C-F: O=CCOC(=O)[CH]O + fluorine atom, [F]; 4.424
- O-H: [O]C(F)C(=O)OCC=O + hydrogen atom, [H]; 4.719

CNc1cnns1:

- C-N: methyl radical, [CH3] + [NH]c1cnns1; 3.083
- N-H: C[N]c1cnns1 + hydrogen atom, [H]; 3.693
- C-H: [CH2]Nc1cnns1 + hydrogen atom, [H]; 3.992
- C-N: C[NH] + [c]1cnns1; 4.545
- C-H: CNc1[c]nns1 + hydrogen atom, [H]; 5.048